## Proton affinities (computed, isolated molecules, 298.15 K, machine-learned potential, ±1.8 kJ/mol)

### OCCc1ccncc1

ion formed: atom; proton affinity (kJ/mol)
OCCc1cc[nH+]cc1: N; 957.2
[OH2+]CCc1ccncc1: O; 786.6

### CCP

CC[PH3+]: P; 862.9